## Conformers, calculated (gas phase, atoms numbered as in the SMILES, hydrogens last, ±0.004 eV)

### C=C[C@H](O/C=C/S(C)(=O)=O)[Si](C)(C)C

conformer,shape,ΔE (eV)
1,C1-C2-C3-O4 -147°; C2-C3-O4-C5 71°; C3-O4-C5-C6 -1°; C5-C6-S7-C8 -111°; C2-C3-Si11-C12 56°,0.000
2,C1-C2-C3-O4 -132°; C2-C3-O4-C5 70°; C3-O4-C5-C6 179°; C5-C6-S7-C8 -111°; C2-C3-Si11-C12 177°,0.034
3,C1-C2-C3-O4 10°; C2-C3-O4-C5 146°; C3-O4-C5-C6 1°; C5-C6-S7-C8 111°; C2-C3-Si11-C12 63°,0.045
4,C1-C2-C3-O4 9°; C2-C3-O4-C5 144°; C3-O4-C5-C6 2°; C5-C6-S7-C8 -109°; C2-C3-Si11-C12 62°,0.054

### C=C[C@H](O/C=C\[S@](C)=O)C(=C)C

conformer,shape,ΔE (eV)
1,C1-C2-C3-O4 1°; C2-C3-O4-C5 173°; C3-O4-C5-C6 -177°; C5-C6-S7-C8 -76°; C2-C3-C10-C11 -111°,0.000
2,C1-C2-C3-O4 9°; C2-C3-O4-C5 77°; C3-O4-C5-C6 -162°; C5-C6-S7-C8 -79°; C2-C3-C10-C11 8°,0.043
3,C1-C2-C3-O4 -128°; C2-C3-O4-C5 165°; C3-O4-C5-C6 -176°; C5-C6-S7-C8 -75°; C2-C3-C10-C11 105°,0.045
4,C1-C2-C3-O4 -129°; C2-C3-O4-C5 172°; C3-O4-C5-C6 -176°; C5-C6-S7-C8 -76°; C2-C3-C10-C11 -117°,0.047
5,C1-C2-C3-O4 -123°; C2-C3-O4-C5 71°; C3-O4-C5-C6 -162°; C5-C6-S7-C8 -80°; C2-C3-C10-C11 -14°,0.047

### C=C[C@H](O/C=C/[S@@](C)=O)C(C)(C)C

conformer,shape,ΔE (eV)
1,C1-C2-C3-O4 -134°; C2-C3-O4-C5 77°; C3-O4-C5-C6 -2°; C5-C6-S7-C8 128°; C2-C3-C10-C11 178°,0.000
2,C1-C2-C3-O4 11°; C2-C3-O4-C5 80°; C3-O4-C5-C6 -7°; C5-C6-S7-C8 -118°; C2-C3-C10-C11 -175°,0.008
3,C1-C2-C3-O4 -120°; C2-C3-O4-C5 73°; C3-O4-C5-C6 -179°; C5-C6-S7-C8 -117°; C2-C3-C10-C11 61°,0.018